Calculated vibrations (isolated molecules, harmonic):

CCO[C@@]12CC[C@@H](CC)S[C@@H]1[C@H](C)[C@@H](S)C2, C13H24OS2

Frequencies (harmonic, cm-1): 30, 47, 65, 84, 103, 118, 147, 163, 187, 212, 228, 236, 253, 259, 262, 279, 294, 318, 339, 354, 368, 394, 414, 444, 492, 535, 563, 605, 625, 667, 703, 792, 795, 810, 825, 867, 877, 890, 905, 920, 926, 954, 960, 995, 1035, 1050, 1062, 1065, 1078, 1086, 1114, 1118, 1127, 1145, 1154, 1175, 1188, 1200, 1212, 1228, 1237, 1266, 1278, 1280, 1288, 1302, 1313, 1328, 1335, 1342, 1356, 1379, 1382, 1389, 1394, 1402, 1415, 1416, 1430, 1477, 1489, 1491, 1493, 1499, 1499, 1504, 1507, 1509, 1516, 1535, 2687, 3007, 3020, 3025, 3032, 3034, 3037, 3041, 3044, 3046, 3060, 3068, 3070, 3073, 3077, 3077, 3086, 3112, 3112, 3114, 3123, 3124, 3126, 3132
Zero-point energy: 925.4 kJ/mol
Entropy at 298.15 K (vibrations below 60 cm^-1 counted as 60): 563.7 J/(mol K)
Rotational constants (GHz): 0.597, 0.324, 0.253

CCO[C@@]12CC[C@@H](CC)S[C@H]1[C@@H](C)[C@H](S)C2, C13H24OS2

Frequencies (harmonic, cm-1): 28, 45, 58, 80, 88, 117, 130, 154, 181, 210, 226, 240, 246, 254, 265, 280, 282, 290, 353, 358, 371, 405, 434, 446, 464, 503, 522, 602, 632, 682, 733, 762, 799, 823, 826, 860, 894, 906, 920, 933, 951, 958, 980, 1005, 1025, 1059, 1064, 1076, 1082, 1104, 1115, 1120, 1129, 1140, 1151, 1167, 1184, 1188, 1204, 1224, 1253, 1269, 1285, 1294, 1300, 1310, 1312, 1323, 1335, 1339, 1354, 1379, 1380, 1385, 1394, 1403, 1410, 1421, 1431, 1474, 1488, 1490, 1492, 1498, 1503, 1506, 1508, 1508, 1510, 1535, 2689, 2998, 3001, 3016, 3021, 3026, 3032, 3035, 3037, 3039, 3046, 3048, 3057, 3066, 3069, 3074, 3082, 3108, 3113, 3115, 3125, 3128, 3128, 3134
Zero-point energy: 924.8 kJ/mol
Entropy at 298.15 K (vibrations below 60 cm^-1 counted as 60): 569.2 J/(mol K)
Rotational constants (GHz): 0.620, 0.290, 0.247

C=C[C@@H](O)/C=C/C(=O)[Si](C)(C)C, C9H16O2Si

Frequencies (harmonic, cm-1): 30, 33, 54, 73, 107, 121, 139, 143, 152, 159, 164, 205, 212, 217, 254, 301, 313, 342, 385, 402, 503, 585, 598, 625, 659, 684, 702, 706, 710, 771, 776, 861, 870, 872, 877, 938, 955, 1007, 1010, 1018, 1114, 1154, 1198, 1231, 1250, 1292, 1292, 1299, 1309, 1318, 1358, 1399, 1454, 1456, 1456, 1461, 1466, 1470, 1476, 1647, 1684, 1694, 3004, 3029, 3029, 3035, 3108, 3110, 3119, 3119, 3120, 3128, 3143, 3159, 3166, 3173, 3259, 3841
Zero-point energy: 601.4 kJ/mol
Entropy at 298.15 K (vibrations below 60 cm^-1 counted as 60): 543.6 J/(mol K)
Rotational constants (GHz): 1.337, 0.385, 0.361

C[C@@H](N)Oc1ccncc1, C7H10N2O

Frequencies (harmonic, cm-1): 60, 100, 158, 228, 234, 311, 340, 379, 399, 473, 526, 559, 607, 671, 748, 808, 829, 836, 858, 916, 960, 972, 1003, 1007, 1029, 1076, 1096, 1116, 1195, 1240, 1264, 1290, 1313, 1365, 1382, 1410, 1449, 1459, 1496, 1501, 1534, 1615, 1641, 1676, 3055, 3073, 3138, 3158, 3169, 3176, 3213, 3214, 3520, 3609
Zero-point energy: 439.3 kJ/mol
Entropy at 298.15 K (vibrations below 60 cm^-1 counted as 60): 392.2 J/(mol K)
Rotational constants (GHz): 3.542, 0.780, 0.688